## Calculated binding of pairs of molecules (gas phase, best geometry found, against the relaxed molecules far apart, from a machine-learned potential, ±0.1 kcal/mol)

| pair | interaction energy (kcal/mol) | closest contact |
| --- | --- | --- |
| CCO with CC(C)C | -2.2 | H···H 2.54 Å |